## Calculated geometry (gas phase, Å, at the energy minimum)

30
C12H16N2
H 1.0679 -2.2669 4.4010
H 1.9501 -2.9195 2.3416
N 1.0647 -2.4328 2.3274
H -1.2033 -1.7945 3.6116
C 0.0207 0.8425 -2.1473
H -0.5691 -0.3757 4.4472
C -0.5416 2.1085 -1.9793
H 0.8450 -0.5565 -3.5354
C -0.7565 2.9268 -3.0835
H -0.5806 3.1287 -5.2136
C 0.1532 1.2297 -4.5239
H 1.7183 -0.8036 1.1069
H -1.5979 0.3090 -0.2831
C 0.9769 -1.6154 1.1225
H -0.7806 2.4585 -0.9841
C -0.4590 -0.9976 3.5579
C 0.3860 0.4158 -3.4242
C -0.4122 -1.0031 1.0446
C 0.9254 -1.6249 3.5324
H 0.4281 0.8858 -5.5111
H -1.1817 3.9111 -2.9449
C -0.6168 -0.1712 -0.1793
H -1.1429 -1.8199 1.0229
H 1.6794 -0.8228 3.5797
C -0.4173 2.4891 -4.3582
C -0.6892 -0.1668 2.3002
N 0.2904 -0.0133 -1.0571
H -1.7076 0.2263 2.2771
H 1.1613 -2.2396 0.2502
H -0.0109 0.6926 2.3018

Structure: C(=N\c1ccccc1)/[C@@H]1CCCNC1

33
C15H15NS2
H 2.6708 0.1916 -2.7634
C 1.9849 1.7075 -1.4420
C -0.8627 -0.5760 2.3809
S 2.1923 -0.5632 0.2077
H -3.2287 -2.5664 1.0002
C 0.2528 -2.3908 0.2230
H 2.3559 1.9541 1.9042
C 0.4893 -1.2122 -1.9456
C 2.1252 1.1560 -0.1284
C -3.0694 0.2991 2.8192
C 0.5180 0.0883 -2.7441
N -0.6257 -2.6575 1.1043
H -0.4439 -1.7322 -2.1831
C -1.6887 0.3806 2.9612
H 1.3071 -1.8621 -2.2676
H 1.9148 3.7517 -2.2375
C -1.4220 -1.6292 1.6563
C 1.9995 3.0733 -1.4043
H -1.2494 1.1938 3.5221
C 2.2456 2.1111 0.8447
H 0.3282 -0.1695 -3.7876
S 2.2012 3.6852 0.1835
C -3.6246 -0.7574 2.1029
C 0.5477 -1.0646 -0.4252
C 1.8281 0.8837 -2.6819
H 1.8772 1.5510 -3.5428
H -3.7077 1.0460 3.2687
H 0.8497 -3.2291 -0.1362
H -4.6973 -0.8335 1.9942
H -0.3071 0.7312 -2.4269
H -0.1654 -0.3162 -0.0795
H 0.2127 -0.5167 2.4859
C -2.8081 -1.7277 1.5369

Structure: C(=N/c1ccccc1)/[C@@H]1CCCc2cscc2S1

25
C10H12N2S
H -2.6273 -1.4665 -0.2517
C 2.3240 0.8133 2.0301
N -3.4360 1.1960 -0.1668
C -0.0847 0.3175 -1.5607
H -0.5068 0.5475 -2.5388
C 3.0935 -0.3289 2.2180
C 1.6725 1.0314 0.8209
S -1.7979 1.6268 0.0915
H -3.2246 0.8135 -2.1924
H 3.5968 -0.4972 3.1589
C -1.0835 0.0214 -0.4820
C 2.5863 -1.0305 -0.0350
H 3.8233 -2.1359 1.3159
C -2.2988 -0.7579 -1.0120
H 1.0823 1.9254 0.6679
C 1.7917 0.1021 -0.2125
C -3.4220 0.2499 -1.2807
C 3.2209 -1.2486 1.1807
N 1.1845 0.3266 -1.4677
H -2.0352 -1.3249 -1.9056
H 2.2263 1.5385 2.8256
H -0.6064 -0.4875 0.3515
H -3.7772 0.7265 0.6652
H 2.6945 -1.7288 -0.8529
H -4.3961 -0.2298 -1.3676

Structure: C(=N/c1ccccc1)/[C@@H]1CCNS1

25
C10H12N2S
H 2.4310 1.9868 1.3711
H 0.1627 1.3504 -2.0198
H 3.5716 1.1030 2.3949
H -1.4274 1.3072 -3.9214
H 0.6408 1.0038 2.5244
C 2.6934 1.0051 1.7603
C -2.8452 0.0490 -2.9122
C 0.1909 -0.9594 0.8700
H 0.9720 -1.7553 2.6947
S 2.7888 -1.4585 1.1284
C -3.1331 -0.6397 -1.7397
C 1.2116 -0.9928 1.9560
N -0.0916 0.1264 0.2632
C -2.2309 -0.6328 -0.6816
N 3.0521 0.1421 0.6252
H -4.0650 -1.1789 -1.6430
H 2.4167 0.3355 -0.1434
H -3.5482 0.0425 -3.7326
H -0.2279 -1.9206 0.5590
C -1.6540 0.7614 -3.0164
C 1.5267 0.3738 2.5657
C -0.7571 0.7860 -1.9568
H -2.4659 -1.1476 0.2400
H 1.8182 0.2426 3.6056
C -1.0303 0.0699 -0.7917

Structure: C(=N\c1ccccc1)/[C@@H]1CCNS1

48
C19H26N2O
C -4.4250 0.2388 -3.2693
O 4.2442 0.4706 -0.7441
H 2.9429 -2.5429 -1.1475
H 3.0303 1.7119 0.2650
H 2.9034 -1.4658 -2.5489
H 0.3542 1.3693 0.0345
C -2.9780 -1.4822 -2.3930
H 1.7745 0.2318 -1.3639
C -1.4658 -1.5083 0.3474
C 4.3664 -0.9116 -1.0348
H 2.3330 0.6958 3.2303
H 5.1051 -0.9867 -1.8287
H -2.3249 -2.3313 -2.5450
H -0.0544 0.7162 3.9522
C -4.6866 0.6668 -1.9714
C 1.9077 -0.6982 -0.7929
C -3.2291 -1.0413 -1.0936
H 2.8222 -1.2238 1.0488
C 3.4649 0.7247 0.4244
C 2.3709 -0.3282 0.6119
H -0.9380 -0.1036 -1.1657
C 0.0017 0.5384 0.6568
H 0.4514 -1.8983 -1.5737
H 4.7599 -1.4432 -0.1623
H -1.0811 -2.0835 1.1882
C -0.4659 -0.5853 -0.3035
C 1.1826 0.0758 1.5168
H -0.3181 2.9964 1.9432
H 4.1195 0.7746 1.2998
C 1.5598 1.1108 2.5794
N -2.6753 -1.7196 0.0145
C -1.1644 1.0645 1.4931
H 1.9928 1.9924 2.0999
H -3.3713 -1.1902 -4.4768
H 0.8585 -0.8265 2.0459
H -1.5722 2.4839 3.0615
H -4.8872 0.7350 -4.1102
H -4.3131 0.3437 0.1261
N 0.6637 -1.4409 -0.6957
C -3.5736 -0.8417 -3.4736
H 0.6689 2.3059 4.1365
C -4.1012 0.0267 -0.8858
C -0.7178 2.1320 2.4821
C 0.3585 1.5650 3.3987
H -5.3542 1.5000 -1.8015
H -1.9464 1.4412 0.8291
H -1.6079 0.2408 2.0601
C 3.0149 -1.4999 -1.4643

Structure: C(=N/c1ccccc1)/[C@@H]1N[C@@H]2CCOC[C@H]2[C@H]2CCCC[C@@H]21

48
C19H26N2O
C 0.9531 0.1214 -0.6167
C -2.4953 1.6434 -0.6230
N 2.9204 1.6120 -0.2271
H 1.9491 -1.4701 0.1719
H -0.6430 -5.4557 0.1098
H 0.5555 2.4158 -2.0565
H -2.9257 -2.7445 -1.7929
H -2.6576 -2.5362 -0.0535
C -1.3556 -0.4370 -1.4935
H 2.6523 0.5797 -1.9378
C 0.4012 -3.5694 -0.0819
H -1.6782 0.0738 0.5931
H -0.6412 2.4349 0.1274
C -0.9925 -1.9112 -1.2918
H 3.1146 0.0478 1.9129
C -0.0669 0.3668 -1.7373
C 1.4878 3.4732 2.6306
C 2.2352 1.3258 3.4063
C 2.6455 1.0009 2.1183
H -0.9264 1.9602 -2.8744
C -0.3729 1.8526 -1.9370
C -0.8631 -4.3905 0.1107
H -3.1051 1.7314 -1.5277
H -3.1336 -0.3807 -0.2678
H 0.3956 -0.0229 -2.6507
C 1.6487 2.5591 3.6674
C -2.1965 0.1697 -0.3648
H 1.3314 2.8099 4.6691
H -3.0855 2.0531 0.1980
H -0.3843 -1.7659 0.7589
C -1.2109 2.4413 -0.8061
C -2.1805 -2.8158 -1.0013
H -0.5345 -2.2691 -2.2203
H 1.0823 -3.7387 0.7565
C 1.9040 3.1593 1.3425
H 0.9069 -3.8837 -0.9966
H -1.4401 3.4857 -1.0237
H 2.3747 0.6117 4.2061
H 1.7922 3.8691 0.5346
H -1.3350 -4.1372 1.0696
H -1.9556 -0.3642 -2.4094
H 1.0404 4.4378 2.8249
C 2.2488 0.8102 -0.9524
H 0.5703 0.5181 0.3310
C 2.4675 1.9120 1.0772
N 1.2373 -1.3132 -0.5332
C 0.0528 -2.0948 -0.1993
O -1.7876 -4.1758 -0.9402

Structure: C(=N/c1ccccc1)/[C@@H]1N[C@@H]2CCOC[C@H]2[C@H]2CCCC[C@H]21